Proton affinities of NCc1nc(F)co1 (calculated, isolated molecules, 298.15 K, from a machine-learned potential, ±0.02 eV)

ion formed         atom  proton affinity (eV)
[NH3+]Cc1nc(F)co1  N     9.191
NCc1[nH+]c(F)co1   N     9.182